Enthalpies of homolysis, computed (gas phase, 298.15 K, ±0.5 kcal/mol):

**CC(=O)c1ccc[nH]1**

bond	radicals formed	enthalpy of homolysis (kcal/mol)
C-H	CC(=O)c1cc[c][nH]1 + [H] (hydrogen atom)	119.6
C-H	CC(=O)c1c[c]c[nH]1 + [H] (hydrogen atom)	119.5
C-H	CC(=O)c1[c]cc[nH]1 + [H] (hydrogen atom)	119.2
C-C	C[C]=O (acetyl radical) + [c]1ccc[nH]1	110.8
N-H	CC(=O)C1=CC=C[N]1 + [H] (hydrogen atom)	98.5
C-H	[CH2]C(=O)c1ccc[nH]1 + [H] (hydrogen atom)	96.3
C-C	[CH3] (methyl radical) + O=[C]c1ccc[nH]1	87.3

**CC(C)c1ccc[nH]1**

bond	radicals formed	enthalpy of homolysis (kcal/mol)
C-H	CC(C)c1cc[c][nH]1 + [H] (hydrogen atom)	119.3
C-H	CC(C)c1[c]cc[nH]1 + [H] (hydrogen atom)	119.2
C-H	CC(C)c1c[c]c[nH]1 + [H] (hydrogen atom)	119.2
C-C	C[CH]C (isopropyl radical) + [c]1ccc[nH]1	108.2
C-H	[CH2]C(C)c1ccc[nH]1 + [H] (hydrogen atom)	101.3
N-H	CC(C)C1=CC=C[N]1 + [H] (hydrogen atom)	91.4
C-H	C[C](C)c1ccc[nH]1 + [H] (hydrogen atom)	83.9
C-C	[CH3] (methyl radical) + C[CH]c1ccc[nH]1	74.3

**CCc1ccc(F)[nH]1**

bond	radicals formed	enthalpy of homolysis (kcal/mol)
C-F	CCc1cc[c][nH]1 + [F] (fluorine atom)	129.0
C-H	CCc1c[c]c(F)[nH]1 + [H] (hydrogen atom)	121.1
C-H	CCc1[c]cc(F)[nH]1 + [H] (hydrogen atom)	119.3
C-C	[CH2]C (ethyl radical) + Fc1cc[c][nH]1	110.3
C-H	[CH2]Cc1ccc(F)[nH]1 + [H] (hydrogen atom)	101.1
C-H	C[CH]c1ccc(F)[nH]1 + [H] (hydrogen atom)	84.7
N-H	CCC1=CC=C(F)[N]1 + [H] (hydrogen atom)	82.6
C-C	[CH3] (methyl radical) + [CH2]c1ccc(F)[nH]1	74.3